Electron affinities of radicals (calculated, isolated molecules, 298.15 K, ±0.5 kcal/mol):

radical	anion	electron affinity (kcal/mol)
[O]CCN=CCCl	[O-]CCN=CCCl	55.0
[CH2]C(=O)NC1CCN(F)CC1	[CH2-]C(=O)NC1CCN(F)CC1	41.3
CC(=O)[N]C1CCN(F)CC1	CC(=O)[N-]C1CCN(F)CC1	69.7
CC#C[C](N)C(=O)O	CC#C[C-](N)C(=O)O	31.1
CC#CC(N)C([O])=O	CC#CC(N)C(=O)[O-]	85.5